Calculated conformers (gas phase, atoms numbered as in the SMILES, hydrogens last, from a machine-learned potential, ±0.4 kJ/mol)

O=C1NC(=O)[C@@H](F)[C@H]1O:

{"conformer": "1", "shape": "C6-C8-O9-H13 51°", "delta_e_kj_per_mol": 0.00}
{"conformer": "2", "shape": "C6-C8-O9-H13 139°", "delta_e_kj_per_mol": 0.33}

O=C(O)[C@H]1NCN[C@H](C(F)F)[C@@H]1O:

{"conformer": "1", "shape": "O1-C2-O3-H14 177°; O1-C2-C4-N5 -168°; N7-C8-C9-F10 58°; C8-C12-O13-H23 180°; hydrogen bond O3-H···N5 1.91 Å; hydrogen bond O13-H···O1 2.12 Å", "delta_e_kj_per_mol": 0.00}
{"conformer": "2", "shape": "O1-C2-O3-H14 -1°; O1-C2-C4-N5 -145°; N7-C8-C9-F10 -180°; C8-C12-O13-H23 -84°; C2 on C4 axial; C9 on C8 equatorial; O13 on C12 axial; hydrogen bond O13-H···N5 2.25 Å", "delta_e_kj_per_mol": 2.68}
{"conformer": "3", "shape": "O1-C2-O3-H14 -1°; O1-C2-C4-N5 179°; N7-C8-C9-F10 52°; C8-C12-O13-H23 -167°; C2 on C4 equatorial; C9 on C8 axial; O13 on C12 equatorial; hydrogen bond O13-H···O1 1.99 Å", "delta_e_kj_per_mol": 3.52}
{"conformer": "4", "shape": "O1-C2-O3-H14 1°; O1-C2-C4-N5 11°; N7-C8-C9-F10 -64°; C8-C12-O13-H23 59°; C2 on C4 axial; C9 on C8 equatorial; O13 on C12 axial", "delta_e_kj_per_mol": 6.67}
{"conformer": "5", "shape": "O1-C2-O3-H14 0°; O1-C2-C4-N5 -142°; N7-C8-C9-F10 75°; C8-C12-O13-H23 -77°; C2 on C4 axial; C9 on C8 equatorial; O13 on C12 axial", "delta_e_kj_per_mol": 7.08}

O=C(O)[C@H]1NCN[C@@H](C(F)F)[C@@H]1O:

{"conformer": "1", "shape": "O1-C2-O3-H14 177°; O1-C2-C4-N5 -154°; N7-C8-C9-F10 -57°; C8-C12-O13-H23 -175°; C2 on C4 equatorial; C9 on C8 equatorial; O13 on C12 equatorial; hydrogen bond O3-H···N5 2.02 Å; hydrogen bond O13-H···O1 2.04 Å", "delta_e_kj_per_mol": 0.00}
{"conformer": "2", "shape": "O1-C2-O3-H14 0°; O1-C2-C4-N5 177°; N7-C8-C9-F10 -58°; C8-C12-O13-H23 -166°; C2 on C4 equatorial; C9 on C8 equatorial; O13 on C12 equatorial; hydrogen bond O13-H···O1 2.01 Å", "delta_e_kj_per_mol": 9.06}
{"conformer": "3", "shape": "O1-C2-O3-H14 -1°; O1-C2-C4-N5 -59°; N7-C8-C9-F10 -63°; C8-C12-O13-H23 57°; C2 on C4 equatorial; C9 on C8 equatorial; O13 on C12 equatorial", "delta_e_kj_per_mol": 12.36}
{"conformer": "4", "shape": "O1-C2-O3-H14 -180°; O1-C2-C4-N5 23°; N7-C8-C9-F10 -71°; C8-C12-O13-H23 59°; C2 on C4 equatorial; C9 on C8 equatorial; O13 on C12 equatorial; hydrogen bond O3-H···O13 1.78 Å", "delta_e_kj_per_mol": 16.72}
{"conformer": "5", "shape": "O1-C2-O3-H14 1°; O1-C2-C4-N5 71°; N7-C8-C9-F10 63°; C8-C12-O13-H23 65°; C2 on C4 equatorial; C9 on C8 equatorial; O13 on C12 equatorial", "delta_e_kj_per_mol": 18.36}

CSNC(=O)NCO:

{"conformer": "1", "shape": "C1-S2-N3-C4 -85°; S2-N3-C4-O5 178°; N3-C4-N6-C7 -171°; C4-N6-C7-O8 63°; N6-C7-O8-H16 -68°", "delta_e_kj_per_mol": 0.00}
{"conformer": "2", "shape": "C1-S2-N3-C4 -82°; S2-N3-C4-O5 168°; N3-C4-N6-C7 173°; C4-N6-C7-O8 -64°; N6-C7-O8-H16 70°", "delta_e_kj_per_mol": 1.80}
{"conformer": "3", "shape": "C1-S2-N3-C4 -77°; S2-N3-C4-O5 164°; N3-C4-N6-C7 172°; C4-N6-C7-O8 -63°; N6-C7-O8-H16 70°", "delta_e_kj_per_mol": 1.83}
{"conformer": "4", "shape": "C1-S2-N3-C4 -70°; S2-N3-C4-O5 2°; N3-C4-N6-C7 174°; C4-N6-C7-O8 -64°; N6-C7-O8-H16 68°; hydrogen bond O8-H···O5 2.29 Å", "delta_e_kj_per_mol": 12.04}

CCC[C@](O)(OC)c1ccc(C)cc1:

{"conformer": "1", "shape": "C1-C2-C3-C4 180°; C2-C3-C4-O5 177°; C3-C4-O5-H22 171°; C3-C4-O6-C7 55°; C3-C4-C8-C9 -72°", "delta_e_kj_per_mol": 0.00}
{"conformer": "2", "shape": "C1-C2-C3-C4 -177°; C2-C3-C4-O5 179°; C3-C4-O5-H22 -48°; C3-C4-O6-C7 172°; C3-C4-C8-C9 -89°", "delta_e_kj_per_mol": 1.36}

C1C[C@H]2CN[C@H]2CS1:

{"conformer": "1", "shape": "differs in other angles", "delta_e_kj_per_mol": 0.00}
{"conformer": "2", "shape": "differs in other angles", "delta_e_kj_per_mol": 2.20}
{"conformer": "3", "shape": "differs in other angles", "delta_e_kj_per_mol": 2.90}
{"conformer": "4", "shape": "differs in other angles", "delta_e_kj_per_mol": 4.42}
{"conformer": "5", "shape": "differs in other angles", "delta_e_kj_per_mol": 4.87}